# Geometry and vibrations (calculated, isolated molecules, Å, at the energy minimum)

## FC(F)(F)[C@H]1C=C[C@H](Cc2ccccc2)C=C1, C14H13F3

30
C14H13F3
F 2.25 3.77 -0.38
C 1.55 4.01 0.73
F 2.41 4.06 1.75
F 1.01 5.24 0.60
C 0.47 2.97 0.97
C -0.55 3.00 -0.13
C -0.86 1.93 -0.86
C -0.27 0.57 -0.66
C -1.39 -0.46 -0.38
C -0.88 -1.88 -0.35
C -0.69 -2.54 0.86
C -0.17 -3.84 0.89
C 0.15 -4.48 -0.30
C -0.05 -3.83 -1.51
C -0.56 -2.54 -1.53
C 0.76 0.56 0.42
C 1.09 1.62 1.16
H 0.00 3.29 1.91
H -1.03 3.95 -0.33
H -1.61 2.02 -1.63
H 0.21 0.26 -1.60
H -1.86 -0.21 0.57
H -2.15 -0.36 -1.16
H -0.93 -2.04 1.79
H -0.03 -4.34 1.84
H 0.55 -5.49 -0.28
H 0.20 -4.33 -2.44
H -0.71 -2.04 -2.48
H 1.25 -0.39 0.61
H 1.84 1.53 1.93

Vibrational wavenumbers, cm⁻¹: 19, 32, 45, 67, 85, 130, 136, 232, 263, 302, 342, 363, 389, 411, 438, 459, 508, 548, 574, 576, 590, 609, 629, 690, 712, 748, 756, 765, 822, 844, 859, 891, 929, 931, 949, 987, 991, 1001, 1005, 1010, 1019, 1039, 1050, 1064, 1101, 1123, 1155, 1171, 1185, 1190, 1199, 1202, 1228, 1234, 1290, 1306, 1325, 1343, 1355, 1361, 1366, 1388, 1421, 1451, 1486, 1493, 1533, 1632, 1654, 1691, 1738, 2996, 3021, 3034, 3086, 3156, 3165, 3167, 3172, 3186, 3188, 3189, 3196, 3208
Zero-point energy: 623.2 kJ/mol
Entropy at 298.15 K (vibrations below 60 cm^-1 counted as 60): 505.7 J/(mol K)
Rotational constants (GHz): 1.336, 0.190, 0.182

## C#C[C@@]1(CCl)S[C@@](CS)(CN[C@H]2CCCCS2)C[C@@H]1NC, C15H25ClN2S3

46
C15H25ClN2S3
C 4.16 -1.15 0.24
C 3.61 -0.51 -0.62
C 2.95 0.28 -1.65
C 3.88 0.55 -2.82
Cl 5.31 1.48 -2.30
S 1.48 -0.62 -2.31
C 0.40 -0.08 -0.92
C -0.91 0.48 -1.47
S -1.82 -0.64 -2.58
C 0.14 -1.29 -0.02
N -0.73 -0.93 1.09
C -1.35 -2.07 1.75
C -1.86 -1.68 3.13
C -2.95 -0.61 3.10
C -4.19 -1.06 2.33
C -3.86 -1.38 0.88
S -2.70 -2.76 0.73
C 1.18 1.03 -0.16
C 2.32 1.56 -1.04
N 1.93 2.47 -2.10
C 1.50 3.77 -1.62
H 4.66 -1.72 0.99
H 3.38 1.15 -3.57
H 4.25 -0.38 -3.24
H -0.72 1.37 -2.07
H -1.55 0.75 -0.64
H -2.21 -1.51 -1.63
H -0.36 -2.06 -0.60
H 1.11 -1.69 0.31
H -0.22 -0.40 1.79
H -0.66 -2.92 1.85
H -1.01 -1.32 3.72
H -2.24 -2.58 3.62
H -2.56 0.30 2.65
H -3.23 -0.37 4.12
H -4.63 -1.94 2.80
H -4.94 -0.26 2.35
H -4.75 -1.70 0.33
H -3.45 -0.51 0.37
H 0.51 1.83 0.13
H 1.61 0.61 0.74
H 3.07 2.06 -0.43
H 1.23 2.04 -2.69
H 0.63 3.74 -0.94
H 2.32 4.25 -1.09
H 1.23 4.39 -2.47

Vibrational wavenumbers, cm⁻¹: 26, 32, 49, 57, 59, 76, 85, 94, 116, 128, 137, 159, 166, 176, 197, 228, 245, 254, 262, 291, 309, 324, 330, 351, 367, 383, 384, 409, 417, 437, 451, 461, 476, 502, 576, 586, 635, 642, 662, 663, 693, 697, 704, 737, 754, 778, 790, 807, 815, 842, 872, 878, 893, 914, 937, 956, 968, 984, 1000, 1010, 1040, 1044, 1050, 1076, 1097, 1106, 1120, 1133, 1142, 1157, 1166, 1176, 1188, 1203, 1215, 1243, 1247, 1272, 1276, 1278, 1284, 1304, 1306, 1313, 1326, 1331, 1344, 1348, 1366, 1377, 1390, 1392, 1404, 1448, 1459, 1464, 1466, 1471, 1481, 1485, 1491, 1493, 1498, 1506, 1511, 1525, 2165, 2646, 2976, 2977, 3002, 3018, 3029, 3038, 3044, 3049, 3064, 3065, 3074, 3076, 3079, 3090, 3092, 3095, 3106, 3110, 3121, 3127, 3187, 3460, 3500, 3525
Zero-point energy: 1010.6 kJ/mol
Entropy at 298.15 K (vibrations below 60 cm^-1 counted as 60): 673.5 J/(mol K)
Rotational constants (GHz): 0.441, 0.116, 0.110